Vibrations, computed (isolated molecules, harmonic)

O=CC(C=O)/C=C\Oc1ccccc1, C11H10O3:

Harmonic vibrations (cm^-1): 20, 35, 46, 74, 109, 144, 166, 198, 250, 275, 340, 420, 427, 464, 511, 525, 587, 622, 682, 703, 730, 768, 774, 829, 840, 869, 899, 913, 953, 982, 1002, 1017, 1038, 1050, 1058, 1097, 1102, 1149, 1172, 1188, 1213, 1244, 1266, 1290, 1324, 1354, 1396, 1399, 1428, 1492, 1530, 1641, 1648, 1714, 1760, 1790, 2957, 2978, 3024, 3186, 3188, 3195, 3204, 3210, 3216, 3223
Zero-point energy: 484 kJ/mol
Entropy at 298.15 K (vibrations below 60 cm^-1 counted as 60): 477.8 J/(mol K)
Rotational constants (GHz): 1.759, 0.310, 0.289

C=CO[C@H](C=C)[N+](=O)[O-], C5H7NO3:

Harmonic vibrations (cm^-1): 60, 73, 104, 153, 182, 239, 318, 360, 406, 483, 613, 619, 710, 725, 798, 867, 898, 962, 970, 972, 988, 1010, 1111, 1204, 1240, 1304, 1309, 1356, 1361, 1389, 1452, 1472, 1632, 1684, 1701, 3105, 3158, 3180, 3195, 3232, 3254, 3274
Zero-point energy: 318 kJ/mol
Entropy at 298.15 K (vibrations below 60 cm^-1 counted as 60): 397.0 J/(mol K)
Rotational constants (GHz): 2.191, 1.435, 1.112